Calculated positions (Å), a relaxed molecule. Atoms in the order of the SMILES, hydrogens last

# C=C[C@@H](C=O)/C=C/N

| atom | x (Å) | y (Å) | z (Å) |
| --- | --- | --- | --- |
| C1 | 1.687 | 0.358 | -1.682 |
| C2 | 1.812 | -0.231 | -0.494 |
| C3 | 0.674 | -0.497 | 0.448 |
| C4 | 1.082 | -0.270 | 1.894 |
| O5 | 2.150 | 0.158 | 2.255 |
| C6 | -0.568 | 0.300 | 0.180 |
| C7 | -1.767 | -0.258 | -0.021 |
| N8 | -2.972 | 0.422 | -0.147 |
| H9 | 2.546 | 0.512 | -2.317 |
| H10 | 0.727 | 0.701 | -2.044 |
| H11 | 2.789 | -0.551 | -0.154 |
| H12 | 0.404 | -1.561 | 0.402 |
| H13 | 0.292 | -0.519 | 2.626 |
| H14 | -0.466 | 1.381 | 0.184 |
| H15 | -1.863 | -1.338 | -0.039 |
| H16 | -3.641 | -0.017 | -0.756 |
| H17 | -2.885 | 1.407 | -0.336 |

Bonds of each atom but hydrogen, with their lengths:
C1: C2 1.332, H9 1.079, H10 1.082
C2: C1 1.332, C3 1.501, H11 1.083
C3: C2 1.501, C4 1.520, C6 1.500, H12 1.099
C4: C3 1.520, O5 1.206, H13 1.105
O5: C4 1.206
C6: C3 1.500, C7 1.338, H14 1.086
C7: C6 1.338, N8 1.389, H15 1.084
N8: C7 1.389, H16 1.006, H17 1.007

Double bonds: C1=C2, C4=O5, C6=C7

Angles: C1–C2–C3 125°, C2–C3–C4 112°, C2–C3–C6 115°, C4–C3–C6 108°, C3–C4–O5 125°, C3–C6–C7 123°, C6–C7–N8 126°